Conformers of CO[C@@H](CC=O)CCF (computed, isolated molecules, atoms numbered as in the SMILES, hydrogens last, ±0.004 eV)

conformer  shape                                                                                    energy above the lowest (eV)
1          C1-O2-C3-C4 84°; O2-C3-C4-C5 63°; C3-C4-C5-O6 122°; O2-C3-C7-C8 64°; C3-C7-C8-F9 62°     0.000
2          C1-O2-C3-C4 83°; O2-C3-C4-C5 -170°; C3-C4-C5-O6 -116°; O2-C3-C7-C8 65°; C3-C7-C8-F9 63°  0.005
3          C1-O2-C3-C4 82°; O2-C3-C4-C5 -157°; C3-C4-C5-O6 17°; O2-C3-C7-C8 -179°; C3-C7-C8-F9 73°  0.015
4          C1-O2-C3-C4 71°; O2-C3-C4-C5 178°; C3-C4-C5-O6 74°; O2-C3-C7-C8 -63°; C3-C7-C8-F9 -75°   0.035
5          C1-O2-C3-C4 67°; O2-C3-C4-C5 -92°; C3-C4-C5-O6 -13°; O2-C3-C7-C8 58°; C3-C7-C8-F9 175°   0.036